## Reaction energies, calculated (isolated molecules, 298.15 K, machine-learned potential, ±3 kJ/mol)

reaction	type	heat of reaction (kJ/mol)
C1CCN(CCc2nnsn2)C2CSCCC2C1 + ClCl (chlorine) ⇌ ClC(CN1CCCCC2CCSCC21)c1nnsn1 + Cl (hydrogen chloride)	chlorination of a saturated carbon	-116
CC(=O)NCN(C)C=O + O (water) ⇌ CC(=O)O (acetic acid) + CN(C=O)CN	hydrolysis of the C(=O)-N bond	28
CN(CCC(=O)c1ncccc1C(O)S(C)(=O)=O)C1CN1CN + C (methane) ⇌ CCCN(C)C1CN1CN + CS(=O)(=O)C(O)c1cccnc1C=O	exchange of groups with methane	53
CS(=O)(=O)c1cccc(C(=O)CC2CC2)c1 + ClCl (chlorine) ⇌ CS(=O)(=O)c1cccc(C(=O)CC2(Cl)CC2)c1 + Cl (hydrogen chloride)	chlorination of a saturated carbon	-122
Fc1ccncc1 + O[N+](=O)[O-] (nitric acid) ⇌ O=[N+]([O-])c1cnccc1F + O (water)	nitration of the aromatic ring with nitric acid	-89
N#Cc1ccc(C(=O)C2CO2)cc1 + O (water) ⇌ NC(=O)c1ccc(C(=O)C2CO2)cc1	addition of water to the C≡N bond	-76
C=CCC(C(=O)O)C(=O)O + C (methane) ⇌ C=CCCC(=O)O + CC(=O)O (acetic acid)	exchange of groups with methane	-1